# Bonds broken in heated molecules, 1.5 ps at each temperature (– single, = double, ≡ triple, ~ aromatic), calculated

- Br–C: bonds watched 292, broken by the end of 1000 K 0.0%, broken by the end of 1800 K 1.7%, broken by the end of 2500 K 4.8%, broken by the end of 3200 K 22.3%, broken by the end of 4000 K 50.7%
- B–C: bonds watched 880, broken by the end of 1000 K 0.5%, broken by the end of 1800 K 5.2%, broken by the end of 2500 K 10.8%, broken by the end of 3200 K 23.6%, broken by the end of 4000 K 43.9%
- B–H: bonds watched 1517, broken by the end of 1000 K 0.5%, broken by the end of 1800 K 2.9%, broken by the end of 2500 K 8.4%, broken by the end of 3200 K 15.6%, broken by the end of 4000 K 29.6%
- B–N: bonds watched 1475, broken by the end of 1000 K 0.9%, broken by the end of 1800 K 1.8%, broken by the end of 2500 K 5.8%, broken by the end of 3200 K 12.7%, broken by the end of 4000 K 27.5%
- B–O: bonds watched 194, broken by the end of 1000 K 0.0%, broken by the end of 1800 K 1.0%, broken by the end of 2500 K 3.6%, broken by the end of 3200 K 9.3%, broken by the end of 4000 K 14.4%
- C=C: bonds watched 1476, broken by the end of 1000 K 0.0%, broken by the end of 1800 K 0.0%, broken by the end of 2500 K 0.1%, broken by the end of 3200 K 0.9%, broken by the end of 4000 K 6.3%
- C=O: bonds watched 4525, broken by the end of 1000 K 0.0%, broken by the end of 1800 K 0.1%, broken by the end of 2500 K 0.3%, broken by the end of 3200 K 1.5%, broken by the end of 4000 K 3.6%
- C~C: bonds watched 20656, broken by the end of 1000 K 0.0%, broken by the end of 1800 K 0.0%, broken by the end of 2500 K 0.2%, broken by the end of 3200 K 1.0%, broken by the end of 4000 K 6.3%
- C~S: bonds watched 434, broken by the end of 1000 K 0.0%, broken by the end of 1800 K 0.9%, broken by the end of 2500 K 1.8%, broken by the end of 3200 K 12.0%, broken by the end of 4000 K 32.5%
- C–C: bonds watched 38736, broken by the end of 1000 K 0.2%, broken by the end of 1800 K 0.9%, broken by the end of 2500 K 4.3%, broken by the end of 3200 K 15.0%, broken by the end of 4000 K 33.9%
- C–Cl: bonds watched 277, broken by the end of 1000 K 0.0%, broken by the end of 1800 K 1.1%, broken by the end of 2500 K 5.8%, broken by the end of 3200 K 22.0%, broken by the end of 4000 K 43.0%
- C–F: bonds watched 4061, broken by the end of 1000 K 0.0%, broken by the end of 1800 K 0.3%, broken by the end of 2500 K 1.7%, broken by the end of 3200 K 5.7%, broken by the end of 4000 K 13.3%
- C–H: bonds watched 63688, broken by the end of 1000 K 0.0%, broken by the end of 1800 K 0.1%, broken by the end of 2500 K 0.4%, broken by the end of 3200 K 2.1%, broken by the end of 4000 K 9.0%
- C–N: bonds watched 6121, broken by the end of 1000 K 0.5%, broken by the end of 1800 K 3.7%, broken by the end of 2500 K 12.2%, broken by the end of 3200 K 26.8%, broken by the end of 4000 K 42.2%
- C–O: bonds watched 6770, broken by the end of 1000 K 0.1%, broken by the end of 1800 K 1.4%, broken by the end of 2500 K 5.8%, broken by the end of 3200 K 18.0%, broken by the end of 4000 K 34.8%
- C–P: bonds watched 1850, broken by the end of 1000 K 0.4%, broken by the end of 1800 K 1.9%, broken by the end of 2500 K 8.8%, broken by the end of 3200 K 29.7%, broken by the end of 4000 K 59.8%
- C–S: bonds watched 2449, broken by the end of 1000 K 0.7%, broken by the end of 1800 K 2.8%, broken by the end of 2500 K 11.1%, broken by the end of 3200 K 29.2%, broken by the end of 4000 K 51.2%
- C–Si: bonds watched 2521, broken by the end of 1000 K 0.3%, broken by the end of 1800 K 2.9%, broken by the end of 2500 K 9.1%, broken by the end of 3200 K 25.0%, broken by the end of 4000 K 50.2%
- C≡C: bonds watched 1039, broken by the end of 1000 K 0.0%, broken by the end of 1800 K 0.2%, broken by the end of 2500 K 0.9%, broken by the end of 3200 K 4.3%, broken by the end of 4000 K 11.7%
- C≡N: bonds watched 591, broken by the end of 1000 K 0.0%, broken by the end of 1800 K 0.0%, broken by the end of 2500 K 0.0%, broken by the end of 3200 K 0.0%, broken by the end of 4000 K 0.7%
- N=N: bonds watched 2009, broken by the end of 1000 K 1.3%, broken by the end of 1800 K 6.6%, broken by the end of 2500 K 15.0%, broken by the end of 3200 K 23.6%, broken by the end of 4000 K 27.9%
- N=O: bonds watched 578, broken by the end of 1000 K 0.0%, broken by the end of 1800 K 0.2%, broken by the end of 2500 K 3.3%, broken by the end of 3200 K 7.4%, broken by the end of 4000 K 17.0%
- N=P: bonds watched 651, broken by the end of 1000 K 0.2%, broken by the end of 1800 K 0.6%, broken by the end of 2500 K 2.3%, broken by the end of 3200 K 9.1%, broken by the end of 4000 K 28.9%
- N–H: bonds watched 6390, broken by the end of 1000 K 0.6%, broken by the end of 1800 K 2.2%, broken by the end of 2500 K 5.6%, broken by the end of 3200 K 11.9%, broken by the end of 4000 K 23.4%
- N–N: bonds watched 1886, broken by the end of 1000 K 1.6%, broken by the end of 1800 K 10.3%, broken by the end of 2500 K 27.7%, broken by the end of 3200 K 46.7%, broken by the end of 4000 K 58.1%
- N–O: bonds watched 1942, broken by the end of 1000 K 3.1%, broken by the end of 1800 K 11.7%, broken by the end of 2500 K 24.0%, broken by the end of 3200 K 40.3%, broken by the end of 4000 K 52.0%
- N–P: bonds watched 1147, broken by the end of 1000 K 0.2%, broken by the end of 1800 K 5.2%, broken by the end of 2500 K 12.6%, broken by the end of 3200 K 21.4%, broken by the end of 4000 K 38.4%
- N–S: bonds watched 885, broken by the end of 1000 K 2.0%, broken by the end of 1800 K 14.4%, broken by the end of 2500 K 33.1%, broken by the end of 3200 K 50.6%, broken by the end of 4000 K 63.8%
- N–Si: bonds watched 735, broken by the end of 1000 K 4.2%, broken by the end of 1800 K 12.5%, broken by the end of 2500 K 23.0%, broken by the end of 3200 K 34.3%, broken by the end of 4000 K 48.7%
- O=S: bonds watched 362, broken by the end of 1000 K 0.0%, broken by the end of 1800 K 0.0%, broken by the end of 2500 K 0.8%, broken by the end of 3200 K 3.6%, broken by the end of 4000 K 5.5%
- O–H: bonds watched 1750, broken by the end of 1000 K 0.3%, broken by the end of 1800 K 1.1%, broken by the end of 2500 K 3.1%, broken by the end of 3200 K 7.8%, broken by the end of 4000 K 16.1%
- O–O: bonds watched 1095, broken by the end of 1000 K 31.7%, broken by the end of 1800 K 56.6%, broken by the end of 2500 K 75.8%, broken by the end of 3200 K 84.9%, broken by the end of 4000 K 87.0%
- O–P: bonds watched 322, broken by the end of 1000 K 0.0%, broken by the end of 1800 K 0.3%, broken by the end of 2500 K 3.4%, broken by the end of 3200 K 13.4%, broken by the end of 4000 K 22.0%
- O–S: bonds watched 379, broken by the end of 1000 K 0.0%, broken by the end of 1800 K 4.5%, broken by the end of 2500 K 13.2%, broken by the end of 3200 K 28.2%, broken by the end of 4000 K 41.7%
- O–Si: bonds watched 1797, broken by the end of 1000 K 0.1%, broken by the end of 1800 K 0.2%, broken by the end of 2500 K 1.0%, broken by the end of 3200 K 2.7%, broken by the end of 4000 K 10.1%
- P–H: bonds watched 2789, broken by the end of 1000 K 0.1%, broken by the end of 1800 K 0.3%, broken by the end of 2500 K 1.6%, broken by the end of 3200 K 8.6%, broken by the end of 4000 K 28.1%
- P–S: bonds watched 238, broken by the end of 1000 K 0.0%, broken by the end of 1800 K 2.5%, broken by the end of 2500 K 13.4%, broken by the end of 3200 K 28.6%, broken by the end of 4000 K 60.1%
- P–Si: bonds watched 244, broken by the end of 1000 K 0.0%, broken by the end of 1800 K 0.8%, broken by the end of 2500 K 8.6%, broken by the end of 3200 K 35.2%, broken by the end of 4000 K 65.6%
- Si–H: bonds watched 5082, broken by the end of 1000 K 0.1%, broken by the end of 1800 K 0.4%, broken by the end of 2500 K 2.3%, broken by the end of 3200 K 8.3%, broken by the end of 4000 K 27.8%
- Si–Si: bonds watched 383, broken by the end of 1000 K 0.3%, broken by the end of 1800 K 2.3%, broken by the end of 2500 K 9.4%, broken by the end of 3200 K 33.2%, broken by the end of 4000 K 68.9%
- S–H: bonds watched 667, broken by the end of 1000 K 0.1%, broken by the end of 1800 K 0.3%, broken by the end of 2500 K 1.2%, broken by the end of 3200 K 4.0%, broken by the end of 4000 K 15.3%
- S–S: bonds watched 1102, broken by the end of 1000 K 0.3%, broken by the end of 1800 K 2.3%, broken by the end of 2500 K 11.4%, broken by the end of 3200 K 30.5%, broken by the end of 4000 K 46.9%
- S–Si: bonds watched 401, broken by the end of 1000 K 0.2%, broken by the end of 1800 K 1.0%, broken by the end of 2500 K 4.5%, broken by the end of 3200 K 17.5%, broken by the end of 4000 K 39.4%